Computed electron affinities of radicals (gas phase, 298.15 K, ±0.02 eV):

radical: anion, electron affinity (eV)
- CC(C)C(C)(C)C[NH]: CC(C)C(C)(C)C[NH-], 0.872
- CCCC=C[O]: CCCC=C[O-], 1.756
- CC(=O)[CH]C1C=CC1: CC(=O)[CH-]C1C=CC1, 1.787
- N#C[CH]C1C=C1C(F)F: N#C[CH-]C1C=C1C(F)F, 1.865
- [CH2]C(=O)CC1C=CC1: [CH2-]C(=O)CC1C=CC1, 1.905
- N#CCC([NH])CC#N: N#CCC([NH-])CC#N, 2.029
- N#C[CH]C(N)CC#N: N#C[CH-]C(N)CC#N, 2.138
- [O]C1CCCCC1Br: [O-]C1CCCCC1Br, 2.502
- CC#CCC(=S)OC[S]: CC#CCC(=S)OC[S-], 2.521
- NC(=O)[CH]C(=S)Cl: NC(=O)[CH-]C(=S)Cl, 2.955
- [NH]C(=O)CC(=S)Cl: [NH-]C(=O)CC(=S)Cl, 3.351